## Tautomers (calculated, isolated molecules, 298.15 K, ±1.2 kJ/mol)

| tautomer A | tautomer B | ΔH (A to B) (kJ/mol) | ΔG (A to B) (kJ/mol) | B at equilibrium (%) |
| --- | --- | --- | --- | --- |
| NCCCC=O | NCCC=CO | 19 | 23 | <1 |